Calculated conformers (gas phase, atoms numbered as in the SMILES, hydrogens last, ±0.4 kJ/mol):

CNC(=O)NC

{"conformer": "1", "shape": "C1-N2-C3-O4 11°; N2-C3-N5-C6 -170°", "delta_e_kj_per_mol": 0.00}
{"conformer": "2", "shape": "C1-N2-C3-O4 -10°; N2-C3-N5-C6 -172°", "delta_e_kj_per_mol": 3.76}
{"conformer": "3", "shape": "C1-N2-C3-O4 -11°; N2-C3-N5-C6 18°", "delta_e_kj_per_mol": 4.23}
{"conformer": "4", "shape": "C1-N2-C3-O4 145°; N2-C3-N5-C6 -35°", "delta_e_kj_per_mol": 20.20}

C=CCc1cc(-c2ccc(C)cc2)on1

{"conformer": "1", "shape": "C1-C2-C3-C4 121°; C2-C3-C4-C5 -58°; C5-C6-C7-C8 -1°", "delta_e_kj_per_mol": 0.00}
{"conformer": "2", "shape": "C1-C2-C3-C4 -119°; C2-C3-C4-C5 51°; C5-C6-C7-C8 -8°", "delta_e_kj_per_mol": 0.21}
{"conformer": "3", "shape": "C1-C2-C3-C4 8°; C2-C3-C4-C5 69°; C5-C6-C7-C8 -178°", "delta_e_kj_per_mol": 1.61}
{"conformer": "4", "shape": "C1-C2-C3-C4 123°; C2-C3-C4-C5 63°; C5-C6-C7-C8 -176°", "delta_e_kj_per_mol": 3.66}

c1ncnc(/N=N/c2cscn2)n1

{"conformer": "1", "shape": "N4-C5-N6-N7 51°; N6-N7-C8-C9 1°", "delta_e_kj_per_mol": 0.00}
{"conformer": "2", "shape": "N4-C5-N6-N7 55°; N6-N7-C8-C9 -178°", "delta_e_kj_per_mol": 0.75}

OC[C@@H]1C[C@H](C2CC2)CO1

{"conformer": "1", "shape": "H11-O1-C2-C3 54°; O1-C2-C3-C4 61°; C4-C5-C6-C7 159°", "delta_e_kj_per_mol": 0.00}
{"conformer": "2", "shape": "H11-O1-C2-C3 54°; O1-C2-C3-C4 59°; C4-C5-C6-C7 88°", "delta_e_kj_per_mol": 0.72}
{"conformer": "3", "shape": "H11-O1-C2-C3 -49°; O1-C2-C3-C4 176°; C4-C5-C6-C7 158°", "delta_e_kj_per_mol": 1.17}
{"conformer": "4", "shape": "H11-O1-C2-C3 54°; O1-C2-C3-C4 60°; C4-C5-C6-C7 30°", "delta_e_kj_per_mol": 3.77}
{"conformer": "5", "shape": "H11-O1-C2-C3 53°; O1-C2-C3-C4 60°; C4-C5-C6-C7 -72°", "delta_e_kj_per_mol": 5.76}

O=[N+]([O-])[C@@H]1CC[C@H](/C=N/O)CN1/C=N/O

{"conformer": "1", "shape": "O1-N2-C4-C5 107°; C6-C7-C8-N9 121°; C8-N9-O10-H23 180°; C11-N12-C13-N14 -153°; C13-N14-O15-H27 -174°", "delta_e_kj_per_mol": 0.00}
{"conformer": "2", "shape": "O1-N2-C4-C5 -69°; C6-C7-C8-N9 -124°; C8-N9-O10-H23 -179°; C11-N12-C13-N14 -153°; C13-N14-O15-H27 -173°", "delta_e_kj_per_mol": 0.62}
{"conformer": "3", "shape": "O1-N2-C4-C5 116°; C6-C7-C8-N9 119°; C8-N9-O10-H23 -179°; C11-N12-C13-N14 7°; C13-N14-O15-H27 177°", "delta_e_kj_per_mol": 3.96}
{"conformer": "4", "shape": "O1-N2-C4-C5 -61°; C6-C7-C8-N9 0°; C8-N9-O10-H23 180°; C11-N12-C13-N14 8°; C13-N14-O15-H27 175°", "delta_e_kj_per_mol": 4.81}

O=[N+]([O-])[C@@H]1CC[C@H](/C=N\O)CN1/C=N/O

{"conformer": "1", "shape": "O1-N2-C4-C5 108°; C6-C7-C8-N9 158°; C8-N9-O10-H23 -178°; C11-N12-C13-N14 -152°; C13-N14-O15-H27 -175°", "delta_e_kj_per_mol": 0.00}
{"conformer": "2", "shape": "O1-N2-C4-C5 -70°; C6-C7-C8-N9 81°; C8-N9-O10-H23 179°; C11-N12-C13-N14 -153°; C13-N14-O15-H27 -175°", "delta_e_kj_per_mol": 0.66}
{"conformer": "3", "shape": "O1-N2-C4-C5 118°; C6-C7-C8-N9 80°; C8-N9-O10-H23 178°; C11-N12-C13-N14 7°; C13-N14-O15-H27 177°", "delta_e_kj_per_mol": 3.91}
{"conformer": "4", "shape": "O1-N2-C4-C5 116°; C6-C7-C8-N9 126°; C8-N9-O10-H23 180°; C11-N12-C13-N14 7°; C13-N14-O15-H27 177°", "delta_e_kj_per_mol": 6.33}
{"conformer": "5", "shape": "O1-N2-C4-C5 -67°; C6-C7-C8-N9 -61°; C8-N9-O10-H23 -180°; C11-N12-C13-N14 -154°; C13-N14-O15-H27 -175°", "delta_e_kj_per_mol": 9.74}